**Bond dissociation enthalpy by substituent (computed, gas phase, 298.15 K, ±0.02 eV)**

substituent	molecule	product	bond dissociation enthalpy (eV)
carbamoyl	CC(=O)c1ncccc1C(N)=O	CC(=O)c1nc[c]cc1C(N)=O + [H]	4.927
trifluoromethyl	CC(=O)c1ncccc1C(F)(F)F	CC(=O)c1nc[c]cc1C(F)(F)F + [H]	4.947
nitro	CC(=O)c1ncccc1[N+](=O)[O-]	CC(=O)c1nc[c]cc1[N+](=O)[O-] + [H]	4.957
vinyl	C=Cc1cccnc1C(C)=O	C=Cc1c[c]cnc1C(C)=O + [H]	4.911
acetyl	CC(=O)c1cccnc1C(C)=O	CC(=O)c1c[c]cnc1C(C)=O + [H]	4.927

substituent	molecule	product	bond dissociation enthalpy (eV)
methylsulfonyl	CC#CCSSCS(C)(=O)=O	CC#CC[S] + CS(=O)(=O)C[S]	2.989
4-chlorophenyl	CC#CCSSCc1ccc(Cl)cc1	CC#CC[S] + [S]Cc1ccc(Cl)cc1	3.015
bromo	CC#CCSSCBr	CC#CC[S] + [S]CBr	2.931
H	CC#CCSSC	CC#CC[S] + C[S]	2.855
nitro	CC#CCSSC[N+](=O)[O-]	CC#CC[S] + O=[N+]([O-])C[S]	2.983